Calculated enthalpies of isomers (isolated molecules, 298.15 K)

C17H21N3O2 (±1.3 kJ/mol):

isomer                                          ΔH relative to the lowest isomer listed (kJ/mol)
O/N=C/[C@@H](O[C@H]1CCCCc2nc[nH]c2C1)c1ccccc1   0.0
O/N=C/[C@@H](O[C@@H]1CCCCc2nc[nH]c2C1)c1ccccc1  1.7
O/N=C\[C@@H](O[C@H]1CCCCc2nc[nH]c2C1)c1ccccc1   2.5
O/N=C\[C@@H](O[C@@H]1CCCCc2nc[nH]c2C1)c1ccccc1  4.9

C8H13NO (±1.9 kJ/mol):

isomer                       ΔH relative to the lowest isomer listed (kJ/mol)
C=C[C@@H]1CCN(C(C)=O)C1      0.0
CC[C@@H]1CCC[C@@H](C#N)O1    8.8
CC(C)[C@@H]1C[C@@H](C#N)CO1  16.5
O=CN1CC[C@@H](C2CC2)C1       47.8
C=CN1CC[C@@H](C(C)=O)C1      57.8
O=C[C@@H]1CCN(C2CC2)C1       126.1
C=C[C@@H]1CN(C=C)CCO1        150.0
C#C[C@@H]1CCC[C@H](CN)O1     171.3
C#CN1CCO[C@@H](CC)C1         213.9
C#C[C@@H]1CO[C@@H](N(C)C)C1  215.3
C#C[C@@H]1CN(CC)CCO1         222.9
C#CC1CCN(OC)CC1              315.8

C9H14O3 (±0.9 kJ/mol):

isomer                          ΔH relative to the lowest isomer listed (kJ/mol)
CO[C@@H]1C[C@@H](C(C)=O)CCC1=O  0.0
CO[C@@H]1C[C@H](C(C)=O)CCC1=O   3.8

C16H19Cl (±1.1 kJ/mol):

isomer                                 ΔH relative to the lowest isomer listed (kJ/mol)
Clc1ccc([C@@H]2C=CCC[C@H]2C2CCC2)cc1   0.0
Clc1ccc([C@@H]2C=CCC[C@@H]2C2CCC2)cc1  2.7